**Enthalpies of isomers (computed, isolated molecules, 298.15 K)**

C11H17FN6O6 (±1.4 kJ/mol):

| isomer | ΔH relative to the lowest isomer listed (kJ/mol) |
| --- | --- |
| COC(=O)O[C@H](C)[C@H](C(N)=O)[C@@]1(NCF)C[N@]1COc1nnno1 | 0.0 |
| COC(=O)O[C@H](C)[C@H](C(N)=O)[C@]1(NCF)C[N@@]1COc1nnno1 | 9.4 |
| COC(=O)O[C@H](C)[C@H](C(N)=O)[C@]1(NCF)C[N@]1COc1nnno1 | 20.9 |
| COC(=O)O[C@H](C)[C@H](C(N)=O)[C@@]1(NCF)C[N@@]1COc1nnno1 | 22.7 |

C7H11F3 (±0.8 kJ/mol):

| isomer | ΔH relative to the lowest isomer listed (kJ/mol) |
| --- | --- |
| FC(F)[C@@H]1CC[C@H](F)CC1 | 0.0 |
| FC(F)[C@@H]1CC[C@@H](F)CC1 | 1.6 |

C11H9NO3 (±3 kJ/mol):

| isomer | ΔH relative to the lowest isomer listed (kJ/mol) |
| --- | --- |
| CC(=O)c1c[nH]c2cc(C(=O)O)ccc12 | 0.0 |
| COC(=O)c1c[nH]c2cc(C=O)ccc12 | 66.6 |
| CC(=O)Oc1c[nH]c2cc(C=O)ccc12 | 87.7 |
| Cc1ccc(-c2ccc([N+](=O)[O-])cc2)o1 | 380.1 |
| Cc1ccc(-c2ccc([N+](=O)[O-])o2)cc1 | 411.4 |

C10H19N (±0.9 kJ/mol):

| isomer | ΔH relative to the lowest isomer listed (kJ/mol) |
| --- | --- |
| CC(C)(C)C/N=C/CC1CC1 | 0.0 |
| CC(C)(C)C/N=C\CC1CC1 | 16.2 |

C16H21N5O3 (±1.4 kJ/mol):

| isomer | ΔH relative to the lowest isomer listed (kJ/mol) |
| --- | --- |
| CCO[C@H]1CC[C@H](/N=C/c2cnco2)C[C@H]1COc1ccnnn1 | 0.0 |
| CCO[C@H]1CC[C@@H](/N=C/c2cnco2)C[C@H]1COc1ccnnn1 | 1.3 |
| CCO[C@H]1CC[C@H](/N=C\c2cnco2)C[C@@H]1COc1ccnnn1 | 12.3 |
| CCO[C@H]1CC[C@H](/N=C\c2cnco2)C[C@H]1COc1ccnnn1 | 19.6 |

C10H10N2 (±0.9 kJ/mol):

| isomer | ΔH relative to the lowest isomer listed (kJ/mol) |
| --- | --- |
| N#C/C=C/c1cccc(CN)c1 | 0.0 |
| N#C/C=C\c1cccc(CN)c1 | 2.4 |